## Conformers (computed, gas phase, atoms numbered as in the SMILES, hydrogens last, from a machine-learned potential, ±0.004 eV)

### CCCNC(=O)OCCc1ccccc1

{"conformer": "1", "shape": "C1-C2-C3-N4 61°; C2-C3-N4-C5 -99°; C3-N4-C5-O6 -7°; N4-C5-O7-C8 -179°; C5-O7-C8-C9 81°", "energy_above_the_lowest_ev": 0.000}
{"conformer": "2", "shape": "C1-C2-C3-N4 -179°; C2-C3-N4-C5 77°; C3-N4-C5-O6 11°; N4-C5-O7-C8 175°; C5-O7-C8-C9 -75°", "energy_above_the_lowest_ev": 0.001}
{"conformer": "3", "shape": "C1-C2-C3-N4 -180°; C2-C3-N4-C5 -80°; C3-N4-C5-O6 -8°; N4-C5-O7-C8 -180°; C5-O7-C8-C9 82°", "energy_above_the_lowest_ev": 0.001}
{"conformer": "4", "shape": "C1-C2-C3-N4 -62°; C2-C3-N4-C5 -77°; C3-N4-C5-O6 -9°; N4-C5-O7-C8 174°; C5-O7-C8-C9 -77°", "energy_above_the_lowest_ev": 0.013}
{"conformer": "5", "shape": "C1-C2-C3-N4 -62°; C2-C3-N4-C5 -80°; C3-N4-C5-O6 -7°; N4-C5-O7-C8 178°; C5-O7-C8-C9 -178°", "energy_above_the_lowest_ev": 0.037}

### OCn1cnnc1

{"conformer": "1", "shape": "H8-O1-C2-N3 64°; O1-C2-N3-C4 -105°", "energy_above_the_lowest_ev": 0.000}
{"conformer": "2", "shape": "H8-O1-C2-N3 -173°; O1-C2-N3-C4 -92°", "energy_above_the_lowest_ev": 0.081}

### C=C(/C=C/C(F)F)c1ccccc1

{"conformer": "1", "shape": "C1-C2-C3-C4 180°; C3-C4-C5-F6 -121°; C1-C2-C8-C9 -91°", "energy_above_the_lowest_ev": 0.000}
{"conformer": "2", "shape": "C1-C2-C3-C4 40°; C3-C4-C5-F6 -121°; C1-C2-C8-C9 -147°", "energy_above_the_lowest_ev": 0.034}
{"conformer": "3", "shape": "C1-C2-C3-C4 -41°; C3-C4-C5-F6 -6°; C1-C2-C8-C9 -33°", "energy_above_the_lowest_ev": 0.067}